Reaction enthalpies from bond strengths (computed, gas phase, 298.15 K, bond dissociation enthalpies in kJ/mol, from a machine-learned potential, ±2 kJ/mol)

COC1CCC(CC(C)=O)C1 + hydrogen peroxide, OO -> COC1CCC(CO)C1 + acetic acid, CC(=O)O; broken C-C in COC1CCC(CC(C)=O)C1 351.3, O-O in hydrogen peroxide, OO 209.5; formed C-O in COC1CCC(CO)C1 403.1, C-O in acetic acid, CC(=O)O 457.5; ΔH 560.8 - 860.6 = -299.8 kJ/mol

COC1CCC(OC(C)=O)C1 + hydrogen sulfide, S -> CC(=O)S + COC1CCC(O)C1; broken C-O in COC1CCC(OC(C)=O)C1 418.5, S-H in hydrogen sulfide, S 380.5; formed C-S in CC(=O)S 310.1, O-H in COC1CCC(O)C1 444.9; ΔH 799.0 - 755.0 = 44.0 kJ/mol

COC1CCC(S(C)(=O)=O)C1 + chlorine, ClCl -> COC1CC(Cl)C(S(C)(=O)=O)C1 + hydrogen chloride, Cl; broken C-H in COC1CCC(S(C)(=O)=O)C1 408.1, Cl-Cl in chlorine, ClCl 242.0; formed C-Cl in COC1CC(Cl)C(S(C)(=O)=O)C1 341.3, H-Cl in hydrogen chloride, Cl 431.1; ΔH 650.1 - 772.4 = -122.3 kJ/mol

methoxycyclopentane, COC1CCCC1 + methane, C -> CCOC1CCCC1 + hydrogen, [H][H]; broken C-H in methoxycyclopentane, COC1CCCC1 400.0, C-H in methane, C 438.0; formed C-C in CCOC1CCCC1 365.5, H-H in hydrogen, [H][H] 435.4; ΔH 838.0 - 800.9 = 37.1 kJ/mol